Calculated reaction energies (gas phase, 298.15 K, from a machine-learned potential, ±0.6 kcal/mol)

| reaction | type | heat of reaction (kcal/mol) | ΔG (kcal/mol) |
| --- | --- | --- | --- |
| NCN1CCOCC1 + chlorine, ClCl → NCN1CCOC(Cl)C1 + hydrogen chloride, Cl | chlorination of a saturated carbon | -32.7 | -32.1 |
| NCN1CCOCC1 + chlorine, ClCl → NC(Cl)N1CCOCC1 + hydrogen chloride, Cl | chlorination of a saturated carbon | -36.8 | -36.4 |
| O=CC1C=CCC=C1 + hydrogen bromide, Br → O=CC1C=CCC(Br)C1 | addition of hydrogen bromide to the C=C bond | -16.5 | -5.0 |
| O=CC1C=CCC=C1 + hydrogen chloride, Cl → O=CC1C=CCC(Cl)C1 | addition of hydrogen chloride to the C=C bond | -14.7 | -3.2 |
| O=CC1C=CCC=C1 + methanol, CO → COC(O)C1C=CCC=C1 | addition of methanol to the carbonyl group | -13.2 | 0.1 |
| O=CC1C=CCC=C1 + hydrogen bromide, Br → O=CC1C=CCCC1Br | addition of hydrogen bromide to the C=C bond | -16.1 | -4.4 |
| NC1CC(Cl)CO1 → NC1CC=CO1 + hydrogen chloride, Cl | loss of hydrogen chloride | 11.3 | 0.2 |
| NC1CC(Cl)CO1 + chlorine, ClCl → NC1CC(Cl)C(Cl)O1 + hydrogen chloride, Cl | chlorination of a saturated carbon | -34.8 | -34.1 |
| NC1CC(Cl)CO1 + water, O → NC1CC(O)CO1 + hydrogen chloride, Cl | exchange of chlorine for hydroxyl | 3.5 | 4.5 |
| NC1CC(Cl)CO1 + chlorine, ClCl → NC1(Cl)CC(Cl)CO1 + hydrogen chloride, Cl | chlorination of a saturated carbon | -34.2 | -33.7 |
| CCC=CCCO + hydrogen chloride, Cl → CCCC(Cl)CCO | addition of hydrogen chloride to the C=C bond | -14.6 | -4.0 |
| CCC=CCCO + water, O → CCCC(O)CCO | addition of water to the C=C bond | -10.2 | 1.4 |
| CCC=CCCO + chlorine, ClCl → CC(Cl)C=CCCO + hydrogen chloride, Cl | chlorination of a saturated carbon | -30.7 | -30.1 |
| CCC=CCCO + water, O → CCC(O)CCCO | addition of water to the C=C bond | -10.6 | 1.4 |